Calculated isomers (gas phase, 298.15 K):

C12H16O2 (±0.03 eV)

isomer: enthalpy above the lowest of these (eV)
- CO[C@@H](CC=O)Cc1ccc(C)cc1: 0.000
- COCC[C@@H](CC=O)c1ccccc1: 0.175
- O=CC[C@@H](CC1CCC1)c1ccco1: 1.045

C12H13NO3S (±0.012 eV)

- C=C/C=C(\C(=O)c1ccc(N)cc1)S(C)(=O)=O: 0.000
- C=C/C=C(/C(=O)c1ccc(N)cc1)S(C)(=O)=O: 0.114

C16H21NOS3 (±0.013 eV)

- O=C(Nc1ccccc1)[C@@H]1CCCCC[C@@]2(S)SCS[C@@H]12: 0.000
- O=C(Nc1ccccc1)[C@@H]1CCCCC[C@@]2(S)SCS[C@H]12: 0.011
- O=C(Nc1ccccc1)[C@@H]1CCCCC[C@]2(S)SCS[C@H]12: 0.012
- O=C(Nc1ccccc1)[C@@H]1CCCCC[C@]2(S)SCS[C@@H]12: 0.025

C7H12ClN (±0.018 eV)

- C=C[C@@H]1CCC[C@@H](Cl)N1: 0.000
- CC(C)(C)/N=C/C=C/Cl: 0.567
- NC/C=C/[C@@H]1C[C@H]1CCl: 1.193
- CN(C)C1=C[C@@H](CCl)C1: 1.295
- C#C[C@@H](Cl)CCN(C)C: 2.002

C7H10N2S (±0.02 eV)

- CNc1cccc(SC)n1: 0.000
- CSc1cccc(CN)n1: 0.105
- NCNc1cccc(S)c1: 0.156
- CSc1ccnc(CN)c1: 0.203
- c1n[nH]c2c1CCSCC2: 0.399
- CN(C)c1ccnc(S)c1: 0.402
- CN(C)c1cncc(S)c1: 0.677
- NCC/N=C/c1cccs1: 0.739
- CSc1c[nH]c(C2CC2)n1: 0.864
- C=CCc1cc(SC)n[nH]1: 1.163
- C=C[C@@H](C#N)N/C=C\SC: 1.749
- C#CCNC(=S)NC1CC1: 2.608

C10H16O (±0.009 eV)

- C=C(C)/C=C/[C@@H]1C[C@@H]1CCO: 0.000
- C=C(C)/C=C/[C@@H]1C[C@H]1CCO: 0.054
- C=C(C)/C=C\[C@@H]1C[C@H]1CCO: 0.130
- C=C(C)/C=C\[C@@H]1C[C@@H]1CCO: 0.193